## Electron affinities of radicals, computed (gas phase, 298.15 K, from a machine-learned potential, ±0.6 kcal/mol)

radical,anion,electron affinity (kcal/mol)
C=C(C)CC(=O)OC(=O)C[CH]C#N,C=C(C)CC(=O)OC(=O)C[CH-]C#N,49.1
C=CCC(=O)OC(=O)[CH]C(C)(C)C,C=CCC(=O)OC(=O)[CH-]C(C)(C)C,54.0
C=C[CH]C(=O)OC(=O)CC(C)(C)C,C=C[CH-]C(=O)OC(=O)CC(C)(C)C,54.9
C=C(C)[CH]C(=O)OC(C)=O,C=C(C)[CH-]C(=O)OC(C)=O,55.1
C#CCC(=O)OC(=O)C[CH]C(=O)O,C#CCC(=O)OC(=O)C[CH-]C(=O)O,57.0
C#CC[CH]C(=O)OC(=O)CCC(C)=O,C#CC[CH-]C(=O)OC(=O)CCC(C)=O,57.5
[CH2]C(=O)OC(=O)CC(=C)C,C=C(C)CC(=O)OC([CH2-])=O,57.5
C#CCCC(=O)OC(=O)C[CH]C(C)=O,C#CCCC(=O)OC(=O)C[CH-]C(C)=O,58.6
C#C[CH]C(=O)OC(=O)CC(C)(C)C,C#C[CH-]C(=O)OC(=O)CC(C)(C)C,59.8
C#CCC(=O)OC(=O)[CH]C(C)(C)C,C#CCC(=O)OC(=O)[CH-]C(C)(C)C,60.0
C#CCCC(=O)OC(=O)[CH]CC(C)=O,C#CCCC(=O)OC(=O)[CH-]CC(C)=O,60.7
C#C[CH]C(=O)OC(=O)C[Si](C)(C)C,C#C[CH-]C(=O)OC(=O)C[Si](C)(C)C,61.5
C=C(C)[CH]C(=O)OC(=O)CCC#N,C=C(C)[CH-]C(=O)OC(=O)CCC#N,62.0
C#CC[CH]C(=O)OC(=O)Cc1ccncc1,C#CC[CH-]C(=O)OC(=O)Cc1ccncc1,62.1
C#CC[CH]C(=O)OC(=O)CCCl,C#CC[CH-]C(=O)OC(=O)CCCl,62.1
C=C[CH]C(=O)OC(=O)Cc1ccc(C#N)cc1,C=C[CH-]C(=O)OC(=O)Cc1ccc(C#N)cc1,64.0
C#C[CH]C(=O)OC(=O)CCC(=O)O,C#C[CH-]C(=O)OC(=O)CCC(=O)O,67.3
C#C[CH]C(=O)OC(=O)CC(N)=O,C#C[CH-]C(=O)OC(=O)CC(N)=O,67.6
C#CCC(=O)OC(=O)[CH][Si](C)(C)C,C#CCC(=O)OC(=O)[CH-][Si](C)(C)C,67.8
C=C(C)CC(=O)OC(=O)[CH]CC#N,C=C(C)CC(=O)OC(=O)[CH-]CC#N,68.8
C#CC[CH]C(=O)OC(=O)CC#N,C#CC[CH-]C(=O)OC(=O)CC#N,69.7
C#CCCC(=O)OC(=O)[CH]c1ccncc1,C#CCCC(=O)OC(=O)[CH-]c1ccncc1,70.3
C=CCC(=O)OC(=O)[CH]c1ccc(C#N)cc1,C=CCC(=O)OC(=O)[CH-]c1ccc(C#N)cc1,71.4
[C]#CCCC(=O)OC(=O)CCC(C)=O,[C-]#CCCC(=O)OC(=O)CCC(C)=O,72.0
C#CCC(=O)OC(=O)[CH]CC(=O)O,C#CCC(=O)OC(=O)[CH-]CC(=O)O,75.6
C#CCC(=O)OC(=O)[CH]C(N)=O,C#CCC(=O)OC(=O)[CH-]C(N)=O,77.7
C#CCCC(=O)OC(=O)[CH]C#N,C#CCCC(=O)OC(=O)[CH-]C#N,79.0
[C]#CCCC(=O)OC(=O)CCCl,[C-]#CCCC(=O)OC(=O)CCCl,83.4
[C]#CCC(=O)OC(=O)CC(C)(C)C,[C-]#CCC(=O)OC(=O)CC(C)(C)C,84.6
C#CCC(=O)OC(=O)CC([NH])=O,C#CCC(=O)OC(=O)CC([NH-])=O,84.9
[C]#CCC(=O)OC(=O)C[Si](C)(C)C,[C-]#CCC(=O)OC(=O)C[Si](C)(C)C,85.3
[C]#CCCC(=O)OC(=O)Cc1ccncc1,[C-]#CCCC(=O)OC(=O)Cc1ccncc1,85.7
[C]#CCC(=O)OC(=O)CCC(=O)O,[C-]#CCC(=O)OC(=O)CCC(=O)O,86.6
[C]#CCCC(=O)OC(=O)CC#N,[C-]#CCCC(=O)OC(=O)CC#N,88.9
C#CCC(=O)OC(=O)CCC([O])=O,C#CCC(=O)OC(=O)CCC(=O)[O-],96.7
[C]#CCC(=O)OC(=O)CC(N)=O,[C-]#CCC(=O)OC(=O)CC(N)=O,98.8